Electron affinities of radicals (computed, isolated molecules, 298.15 K, machine-learned potential, ±2 kJ/mol):

{"radical": "C#CC[C](O)C(=O)CC=C", "anion": "C#CC[C-](O)C(=O)CC=C", "electron_affinity_kj_per_mol": 162.1}
{"radical": "C#CCC(O)C(=O)[CH]C=C", "anion": "C#CCC(O)C(=O)[CH-]C=C", "electron_affinity_kj_per_mol": 226.1}
{"radical": "C#CC(C=CCC[O])OC=C", "anion": "C#CC(C=CCC[O-])OC=C", "electron_affinity_kj_per_mol": 233.0}
{"radical": "C#CCC([O])C(=O)CC=C", "anion": "C#CCC([O-])C(=O)CC=C", "electron_affinity_kj_per_mol": 255.9}
{"radical": "[C]#CCC(O)C(=O)CC=C", "anion": "[C-]#CCC(O)C(=O)CC=C", "electron_affinity_kj_per_mol": 329.6}
{"radical": "[C]#CC(C=CCCO)OC=C", "anion": "[C-]#CC(C=CCCO)OC=C", "electron_affinity_kj_per_mol": 335.3}